Computed tautomers (gas phase, 298.15 K, machine-learned potential, ±0.2 kcal/mol)

{"tautomer_a": "O=C1CCC1", "tautomer_b": "OC1=CCC1", "delta_h_a_to_b_kcal_per_mol": 14.9, "delta_g_a_to_b_kcal_per_mol": 15.3, "b_at_equilibrium": "<1"}